Proton affinities, computed (isolated molecules, 298.15 K, from a machine-learned potential, ±0.02 eV):

NCc1cnc(N)nc1:

ion formed	atom	proton affinity (eV)
NCc1cnc(N)[nH+]c1	N	9.749
Nc1ncc(C[NH3+])cn1	N	9.459
NCc1cnc([NH3+])nc1	N	9.034

Cc1coc(C(N)=O)n1:

ion formed	atom	proton affinity (eV)
Cc1coc(C(N)=O)[nH+]1	N	9.298
Cc1coc(C(N)=[OH+])n1	O	9.095